## Heats of reaction, calculated (isolated molecules, 298.15 K, ±3 kJ/mol)

reaction	heat of reaction (kJ/mol)	ΔG (kJ/mol)
CC(=O)NCNC(=O)C(N)C(C)=O + ClCl (chlorine) -> CC(=O)NC(Cl)NC(=O)C(N)C(C)=O + Cl (hydrogen chloride)	-105	-103